**Deprotonation enthalpies, calculated (isolated molecules, 298.15 K, from a machine-learned potential, ±0.5 kcal/mol)**

**CC(Br)CS(C)(=O)=O**

ion formed: atom; deprotonation enthalpy (kcal/mol)
[CH2-]S(=O)(=O)CC(C)Br: C; 358.0

**CC(C#N)CC(C)(C)C**

C[C-](C#N)CC(C)(C)C: C; 372.9

**CC(C#N)CC(F)(F)F**

C[C-](C#N)CC(F)(F)F: C; 363.8

**CC(C#N)CC(N)=O**

CC(C#N)CC([NH-])=O: N; 349.0
CC(C#N)[CH-]C(N)=O: C; 361.2
C[C-](C#N)CC(N)=O: C; 364.7

**CC(C#N)CC1CC1**

C[C-](C#N)CC1CC1: C; 375.9